Conformers, computed (gas phase, atoms numbered as in the SMILES, hydrogens last, from a machine-learned potential, ±0.1 kcal/mol)

C/N=C/CC1CCC1

conformer	shape	relative energy (kcal/mol)
1	N2-C3-C4-C5 4°; C3-C4-C5-C6 71°	0.00
2	N2-C3-C4-C5 -114°; C3-C4-C5-C6 173°	0.06
3	N2-C3-C4-C5 -117°; C3-C4-C5-C6 -67°	0.31
4	N2-C3-C4-C5 -113°; C3-C4-C5-C6 172°	0.56
5	N2-C3-C4-C5 3°; C3-C4-C5-C6 173°	0.82

CC(C)[C@H]1[C@H](C(F)(F)F)[C@H](/C=N/O)CN1C

conformer	shape	relative energy (kcal/mol)
1	C1-C2-C4-C5 -57°; C4-C5-C6-F7 175°; C5-C10-C11-N12 119°; C11-N12-O13-H28 179°	0.00
2	C1-C2-C4-C5 69°; C4-C5-C6-F7 -63°; C5-C10-C11-N12 -123°; C11-N12-O13-H28 -179°	0.66
3	C1-C2-C4-C5 -59°; C4-C5-C6-F7 -63°; C5-C10-C11-N12 119°; C11-N12-O13-H28 180°	1.15
4	C1-C2-C4-C5 -168°; C4-C5-C6-F7 176°; C5-C10-C11-N12 118°; C11-N12-O13-H28 -180°	1.16